**Calculated geometry and vibrations (isolated molecules, Å, at the energy minimum)**

CC(=O)N[C@H]1C[C@@H]1/C=C/B(O)O, C7H12BNO3:

24
C7H12BNO3
O -0.864 -4.474 2.095
B -1.208 -3.171 1.897
C 0.025 3.819 -1.960
H -0.774 4.005 -2.673
C -0.134 -2.217 1.297
C -0.303 -0.898 1.142
H -0.025 4.589 -1.194
C -0.217 2.480 -1.308
C 0.663 0.046 0.541
H 1.960 -1.468 -0.460
H -0.042 -0.410 -1.495
H 0.816 -2.648 0.999
O -1.227 2.241 -0.673
H 0.805 0.971 1.082
C 0.637 0.235 -0.953
H 2.729 0.171 -0.234
H 1.542 1.766 -2.079
O -2.477 -2.791 2.239
C 1.821 -0.410 -0.297
H 0.984 3.881 -2.470
N 0.778 1.559 -1.461
H -1.233 -0.424 1.449
H -2.663 -1.871 2.053
H -1.592 -4.979 2.462

Harmonic vibrations (cm^-1): 22, 29, 45, 57, 73, 106, 110, 145, 232, 280, 350, 372, 406, 420, 464, 488, 505, 567, 583, 628, 648, 664, 816, 820, 841, 868, 933, 958, 998, 1015, 1018, 1036, 1038, 1060, 1073, 1086, 1109, 1128, 1208, 1244, 1244, 1281, 1337, 1354, 1388, 1405, 1426, 1438, 1480, 1492, 1503, 1534, 1692, 1753, 3059, 3111, 3145, 3145, 3148, 3152, 3155, 3172, 3244, 3647, 3857, 3888
Zero-point energy: 5.300 eV
Entropy at 298.15 K (vibrations below 60 cm^-1 counted as 60): 493.0 J/(mol K)
Rotational constants (GHz): 2.278, 0.344, 0.307

CC(=O)N[C@H]1C[C@H]1/C=C/C1CC1, C10H15NO:

27
C10H15NO
H -0.915 2.338 -0.145
H -1.894 0.074 -2.027
C -0.828 1.340 -0.552
H 2.159 -2.027 -2.336
C 1.030 -0.413 -3.262
C -0.571 0.483 1.763
H 2.990 -1.151 -3.631
H 0.944 0.563 4.036
H -2.118 1.866 -2.302
H -1.560 -1.169 4.635
H -1.546 0.624 4.313
H 0.350 2.166 -2.250
C 2.029 -1.545 -3.303
N 0.783 0.098 -2.022
H -0.798 -0.755 0.093
H 1.336 -0.222 -1.246
C -1.081 -0.336 4.144
C -0.727 0.266 0.454
H -0.509 1.505 2.128
C -1.528 1.077 -1.863
C -0.044 1.245 -1.842
H 1.696 -2.274 -4.036
C 0.408 -0.373 3.979
H -0.554 -1.588 2.399
H 0.943 -1.229 4.359
O 0.490 0.019 -4.262
C -0.485 -0.578 2.779

Harmonic vibrations (cm^-1): 26, 36, 58, 69, 93, 118, 134, 162, 226, 294, 367, 377, 388, 442, 446, 502, 572, 630, 634, 780, 812, 824, 838, 839, 885, 913, 927, 952, 978, 986, 1003, 1032, 1046, 1052, 1058, 1060, 1076, 1127, 1132, 1155, 1182, 1204, 1220, 1230, 1254, 1279, 1292, 1327, 1361, 1400, 1410, 1442, 1474, 1479, 1494, 1497, 1515, 1536, 1720, 1757, 3054, 3124, 3131, 3142, 3144, 3148, 3152, 3156, 3158, 3167, 3171, 3230, 3244, 3248, 3631
Zero-point energy: 6.325 eV
Entropy at 298.15 K (vibrations below 60 cm^-1 counted as 60): 483.2 J/(mol K)
Rotational constants (GHz): 1.946, 0.358, 0.316

CC(=O)N[C@H]1C[C@H]1/C=C\C1CC1, C10H15NO:

27
C10H15NO
C -0.448 -0.780 2.478
H -0.625 -0.723 -1.496
H 0.871 -1.605 3.925
C 0.366 -0.447 -1.826
H 1.778 1.211 -1.862
H 2.419 -1.253 -1.551
H 0.496 0.094 0.878
C 1.408 -1.545 -1.795
H 0.843 -2.468 2.390
H -0.965 2.662 1.560
C -1.520 0.659 0.840
H -2.396 0.027 0.854
C 0.849 -1.086 -3.105
H -2.735 2.502 1.125
O -1.489 -0.956 3.085
C 0.838 -1.480 2.847
C -1.727 2.137 1.002
H 1.104 -2.509 -1.419
C -1.314 1.580 -0.336
H 0.483 2.815 -0.678
H 1.720 -0.937 2.510
H -2.089 1.530 -1.090
H 1.483 -0.488 -3.742
C 0.059 1.833 -0.851
H 0.165 -1.739 -3.624
C 0.789 0.928 -1.516
N -0.364 0.039 1.396

Harmonic vibrations (cm^-1): 14, 38, 57, 67, 94, 106, 133, 199, 240, 304, 314, 373, 443, 448, 474, 565, 616, 636, 676, 751, 777, 794, 833, 837, 875, 903, 919, 966, 970, 987, 1008, 1015, 1048, 1051, 1057, 1063, 1078, 1118, 1131, 1137, 1188, 1189, 1206, 1221, 1255, 1274, 1295, 1341, 1364, 1396, 1413, 1462, 1474, 1477, 1490, 1497, 1512, 1551, 1690, 1749, 3052, 3127, 3138, 3142, 3144, 3150, 3150, 3161, 3165, 3186, 3188, 3233, 3240, 3246, 3612
Zero-point energy: 6.329 eV
Entropy at 298.15 K (vibrations below 60 cm^-1 counted as 60): 479.2 J/(mol K)
Rotational constants (GHz): 1.200, 0.636, 0.467

CC(=O)N[C@H]1C[C@@H]1/C=C/C1CC1, C10H15NO:

27
C10H15NO
H -3.056 3.456 -1.056
H -1.009 2.887 1.740
H 0.905 1.165 0.634
C 1.254 -2.659 -0.918
C 0.991 -2.939 -2.378
H -0.469 0.961 3.406
C 0.162 0.555 2.628
C 0.172 -1.448 0.964
H -1.641 4.457 -0.744
H 1.378 -3.522 -0.278
H -2.684 3.978 0.603
C 0.605 -1.494 -0.299
H -1.580 -0.319 1.632
H 1.156 0.270 2.938
H 0.286 -2.319 1.603
H 2.579 -1.404 -2.180
C -0.502 -0.261 1.544
C -1.413 2.413 -0.208
C 0.015 1.113 1.246
C -2.259 3.655 -0.345
H 3.164 -3.116 -1.963
H 0.912 -3.971 -2.683
O -1.174 1.676 -1.148
C 2.332 -2.430 -1.950
H 0.458 -0.622 -0.932
N -0.917 2.175 1.039
H 0.332 -2.256 -2.894

Harmonic vibrations (cm^-1): 36, 45, 57, 63, 81, 111, 135, 164, 247, 312, 325, 368, 411, 417, 447, 485, 547, 632, 654, 781, 807, 821, 836, 846, 876, 925, 929, 960, 979, 998, 1005, 1033, 1052, 1058, 1060, 1077, 1104, 1123, 1132, 1136, 1201, 1205, 1212, 1220, 1252, 1281, 1290, 1333, 1342, 1401, 1407, 1438, 1473, 1478, 1494, 1504, 1513, 1533, 1716, 1750, 3054, 3127, 3131, 3134, 3140, 3144, 3147, 3149, 3161, 3167, 3168, 3232, 3234, 3245, 3642
Zero-point energy: 6.323 eV
Entropy at 298.15 K (vibrations below 60 cm^-1 counted as 60): 484.9 J/(mol K)
Rotational constants (GHz): 1.500, 0.454, 0.370

CC(=O)N[C@H]1C[C@H]1/C=C/F, C7H10FNO:

20
C7H10FNO
C 1.445 0.446 2.549
H 2.487 0.365 2.250
C -0.849 -0.824 -1.226
C -1.889 0.242 -1.003
H -1.215 -1.770 -1.601
C 0.819 0.567 -2.384
H 1.148 1.492 2.544
F 2.083 0.852 -2.743
H -2.908 0.038 -1.290
C 0.618 -0.412 1.624
H 1.356 0.053 3.560
H -1.942 -1.251 0.645
H 0.109 1.280 -2.777
H -1.578 1.270 -1.114
H -0.658 1.155 1.286
N -0.448 0.205 1.042
H 1.330 -1.137 -1.304
O 0.884 -1.580 1.408
C 0.531 -0.486 -1.635
C -1.323 -0.504 0.169

Harmonic vibrations (cm^-1): 26, 47, 63, 112, 141, 178, 202, 303, 346, 391, 405, 429, 539, 586, 629, 690, 815, 837, 842, 887, 946, 981, 987, 1027, 1060, 1071, 1078, 1114, 1142, 1165, 1190, 1251, 1285, 1289, 1338, 1400, 1407, 1422, 1480, 1493, 1497, 1537, 1728, 1753, 3058, 3141, 3150, 3151, 3159, 3170, 3188, 3216, 3243, 3659
Zero-point energy: 4.416 eV
Entropy at 298.15 K (vibrations below 60 cm^-1 counted as 60): 433.2 J/(mol K)
Rotational constants (GHz): 1.664, 0.925, 0.711

CC(=O)N[C@H]1C[C@H]1/C=C\F, C7H10FNO:

20
C7H10FNO
H 0.649 -2.426 1.476
F 3.120 -0.911 -2.405
H 2.338 -1.335 -0.030
O -1.644 0.337 2.319
C -2.249 2.129 0.856
C 0.294 -1.727 0.737
C 0.931 -0.850 -1.598
H -0.686 -1.933 0.332
C 1.299 -1.093 -0.194
H -1.911 2.568 -0.080
H 1.268 -0.032 1.755
N -0.310 0.699 0.529
H -2.254 2.893 1.630
C 1.796 -0.777 -2.602
H 1.545 -0.619 -3.639
H -3.268 1.770 0.737
C -1.388 0.980 1.320
C 0.647 -0.288 0.908
H -0.064 1.350 -0.196
H -0.113 -0.736 -1.855

Harmonic vibrations (cm^-1): 25, 33, 45, 97, 116, 187, 208, 276, 358, 434, 455, 467, 606, 625, 638, 674, 781, 819, 851, 906, 926, 946, 1002, 1020, 1042, 1058, 1059, 1071, 1134, 1183, 1195, 1251, 1263, 1291, 1346, 1404, 1413, 1447, 1481, 1493, 1497, 1534, 1725, 1759, 3058, 3143, 3148, 3156, 3158, 3190, 3200, 3235, 3253, 3636
Zero-point energy: 4.421 eV
Entropy at 298.15 K (vibrations below 60 cm^-1 counted as 60): 434.3 J/(mol K)
Rotational constants (GHz): 3.023, 0.601, 0.535